## Geometry and vibrations of NN(/C(=C\CCO)C(F)(F)F)c1nnon1, C6H8F3N5O2, computed (gas phase, Å, at the energy minimum)

Vibrational wavenumbers, cm⁻¹: 24, 36, 61, 70, 97, 114, 149, 167, 174, 238, 246, 282, 317, 334, 363, 384, 429, 482, 506, 519, 551, 565, 623, 638, 710, 743, 762, 780, 832, 884, 913, 921, 956, 1003, 1032, 1039, 1052, 1099, 1127, 1142, 1175, 1219, 1231, 1241, 1250, 1333, 1348, 1356, 1358, 1390, 1409, 1434, 1484, 1489, 1520, 1635, 1686, 1738, 3009, 3059, 3108, 3119, 3190, 3448, 3546, 3747
Zero-point energy: 442 kJ/mol
Entropy at 298.15 K (vibrations below 60 cm^-1 counted as 60): 517.4 J/(mol K)
Rotational constants (GHz): 0.641, 0.446, 0.337

24
NN(/C(=C\CCO)C(F)(F)F)c1nnon1
N -0.231 0.579 -1.780
N -0.400 0.704 -0.381
C -0.695 -0.508 0.301
C 0.248 -1.236 0.896
C 1.696 -0.883 0.956
C 2.482 -1.564 -0.168
O 2.252 -0.973 -1.427
C -2.131 -0.953 0.225
F -2.340 -2.116 0.835
F -2.951 -0.049 0.775
F -2.519 -1.087 -1.053
C -0.854 1.900 0.098
N -1.053 2.131 1.446
N -1.397 3.334 1.556
O -1.421 3.907 0.306
N -1.073 2.961 -0.625
H -1.091 0.847 -2.253
H 0.493 1.234 -2.056
H -0.058 -2.178 1.333
H 2.100 -1.211 1.915
H 1.836 0.193 0.872
H 3.547 -1.453 0.025
H 2.255 -2.635 -0.185
H 1.306 -0.946 -1.611